Relaxed molecules: computed positions (Å); atoms in the order of the SMILES, hydrogens last

# C=C/C=N\NC(C)=O

16
C=C/C=N\NC(C)=O
C -2.665 1.848 1.114
C -1.487 1.380 0.684
C -1.313 -0.023 0.339
N -0.250 -0.626 -0.068
N 0.890 0.090 -0.213
C 2.057 -0.496 -0.650
C 1.995 -1.964 -0.956
O 3.055 0.185 -0.766
H -2.797 2.888 1.372
H -3.520 1.193 1.218
H -0.656 2.067 0.595
H -2.181 -0.664 0.433
H 0.944 1.078 -0.014
H 1.680 -2.522 -0.078
H 1.263 -2.156 -1.737
H 2.982 -2.280 -1.275

Bonds of each atom but hydrogen, with their lengths:
C1: C2 1.339, H9 1.080, H10 1.082
C2: C1 1.339, C3 1.455, H11 1.082
C3: C2 1.455, N4 1.288, H12 1.083
N4: C3 1.288, N5 1.354
N5: N4 1.354, C6 1.377, H13 1.009
C6: N5 1.377, C7 1.501, O8 1.214
C7: C6 1.501, H14 1.087, H15 1.087, H16 1.084
O8: C6 1.214

Angles: C1–C2–C3 121°, C2–C3–N4 129°, C3–N4–N5 119°, N4–N5–C6 121°, N5–C6–C7 116°, N5–C6–O8 119°, C7–C6–O8 124°

# C=CO[C@@H](/C=C\P(C)C)C1CC1

29
C=CO[C@@H](/C=C\P(C)C)C1CC1
C 2.628 1.342 1.052
C 1.853 1.606 2.105
O 0.527 1.374 2.253
C -0.142 0.733 1.161
C 0.181 -0.732 1.158
C 0.409 -1.487 0.078
P 0.443 -0.866 -1.628
C -0.985 -1.810 -2.301
C 1.804 -1.918 -2.273
C -1.612 0.961 1.357
C -2.191 2.283 0.952
C -2.477 1.054 0.133
H 2.275 0.870 0.148
H 3.669 1.619 1.109
H 2.247 2.075 2.995
H 0.165 1.200 0.222
H 0.178 -1.189 2.144
H 0.588 -2.551 0.224
H -0.925 -2.869 -2.047
H -1.912 -1.401 -1.901
H -1.003 -1.705 -3.386
H 1.868 -1.804 -3.354
H 1.648 -2.972 -2.035
H 2.750 -1.594 -1.842
H -2.036 0.481 2.228
H -1.509 3.013 0.541
H -2.988 2.690 1.555
H -1.986 0.971 -0.827
H -3.467 0.628 0.180

Bonds of each atom but hydrogen, with their lengths:
C1: C2 1.334, H13 1.079, H14 1.079
C2: C1 1.334, O3 1.354, H15 1.080
O3: C2 1.354, C4 1.432
C4: O3 1.432, C5 1.500, C10 1.500, H16 1.093
C5: C4 1.500, C6 1.337, H17 1.087
C6: C5 1.337, P7 1.816, H18 1.089
P7: C6 1.816, C8 1.839, C9 1.837
C8: P7 1.839, H19 1.091, H20 1.089, H21 1.090
C9: P7 1.837, H22 1.089, H23 1.092, H24 1.089
C10: C4 1.500, C11 1.499, C12 1.502, H25 1.081
C11: C10 1.499, C12 1.504, H26 1.080, H27 1.079
C12: C10 1.502, C11 1.504, H28 1.081, H29 1.079

Angles: C1–C2–O3 128°, C2–O3–C4 117°, O3–C4–C5 110°, O3–C4–C10 107°, C5–C4–C10 111°, C4–C5–C6 126°, C5–C6–P7 125°, C6–P7–C8 99°, C6–P7–C9 99°, C8–P7–C9 99°, C4–C10–C11 118°, C4–C10–C12 118°, C11–C10–C12 60°, C10–C11–C12 60°, C10–C12–C11 60°